# Conformers (computed, isolated molecules, atoms numbered as in the SMILES, hydrogens last, machine-learned potential, ±0.1 kcal/mol)

## O=C[C@H](CCF)CC1CC1

conformer: shape | ΔE (kcal/mol)
- 1: O1-C2-C3-C4 6°; C2-C3-C4-C5 71°; C3-C4-C5-F6 62°; C2-C3-C7-C8 67°; C3-C7-C8-C9 162° | 0.00
- 2: O1-C2-C3-C4 9°; C2-C3-C4-C5 70°; C3-C4-C5-F6 62°; C2-C3-C7-C8 -167°; C3-C7-C8-C9 80° | 0.03
- 3: O1-C2-C3-C4 2°; C2-C3-C4-C5 171°; C3-C4-C5-F6 -59°; C2-C3-C7-C8 67°; C3-C7-C8-C9 166° | 0.67
- 4: O1-C2-C3-C4 1°; C2-C3-C4-C5 73°; C3-C4-C5-F6 176°; C2-C3-C7-C8 66°; C3-C7-C8-C9 -156° | 1.08
- 5: O1-C2-C3-C4 4°; C2-C3-C4-C5 70°; C3-C4-C5-F6 175°; C2-C3-C7-C8 67°; C3-C7-C8-C9 162° | 1.31

## COC(=O)/C=C/C=N\CF

- 1: C1-O2-C3-O4 0°; O2-C3-C5-C6 180°; C5-C6-C7-N8 -179°; C7-N8-C9-F10 -1° | 0.00
- 2: C1-O2-C3-O4 0°; O2-C3-C5-C6 1°; C5-C6-C7-N8 -179°; C7-N8-C9-F10 0° | 0.24
- 3: C1-O2-C3-O4 0°; O2-C3-C5-C6 -180°; C5-C6-C7-N8 180°; C7-N8-C9-F10 -180° | 0.84
- 4: C1-O2-C3-O4 0°; O2-C3-C5-C6 0°; C5-C6-C7-N8 -180°; C7-N8-C9-F10 180° | 1.54

## COC(=O)/C=C\C=N\CF

- 1: C1-O2-C3-O4 0°; O2-C3-C5-C6 179°; C5-C6-C7-N8 180°; C7-N8-C9-F10 0° | 0.00
- 2: C1-O2-C3-O4 0°; O2-C3-C5-C6 0°; C5-C6-C7-N8 -180°; C7-N8-C9-F10 0° | 1.19
- 3: C1-O2-C3-O4 0°; O2-C3-C5-C6 180°; C5-C6-C7-N8 180°; C7-N8-C9-F10 -180° | 3.02
- 4: C1-O2-C3-O4 0°; O2-C3-C5-C6 -8°; C5-C6-C7-N8 179°; C7-N8-C9-F10 -139° | 4.57

## C#C[C@H]1CC[C@@H]1CC

- 1: C5-C6-C7-C8 -173° | 0.00
- 2: C5-C6-C7-C8 69° | 0.06
- 3: C5-C6-C7-C8 -54° | 1.19

## CN(c1ccsc1)c1ccc2n[nH]nc2c1S(C)(=O)=O

- 1: C1-N2-C3-C4 -167°; C1-N2-C8-C9 -122°; C15-C16-S17-C18 -45° | 0.00
- 2: C1-N2-C3-C4 177°; C1-N2-C8-C9 -89°; C15-C16-S17-C18 -119° | 0.29
- 3: C1-N2-C3-C4 15°; C1-N2-C8-C9 -126°; C15-C16-S17-C18 -43° | 0.76
- 4: C1-N2-C3-C4 -15°; C1-N2-C8-C9 -87°; C15-C16-S17-C18 -119° | 1.31